**Calculated bond strengths of COC(=O)c1ccc(CO)cc1C(N)=O (gas phase, 298.15 K, machine-learned potential, ±3 kJ/mol)**

bond: radicals formed; bond dissociation enthalpy (kJ/mol)
C-H: COC(=O)c1c[c]c(CO)cc1C(N)=O + [H]; 477.1
C-H: COC(=O)c1ccc(CO)[c]c1C(N)=O + [H]; 474.1
C-H: COC(=O)c1[c]cc(CO)cc1C(N)=O + [H]; 472.1
N-H: COC(=O)c1ccc(CO)cc1C([NH])=O + [H]; 470.3
O-H: COC(=O)c1ccc(C[O])cc1C(N)=O + [H]; 439.1
C-C: CO[C]=O + NC(=O)c1[c]ccc(CO)c1; 427.7
C-H: [CH2]OC(=O)c1ccc(CO)cc1C(N)=O + [H]; 422.7
C-O: C[O] + NC(=O)c1cc(CO)ccc1[C]=O; 419.5
C-C: COC(=O)c1cc[c]cc1C(N)=O + [CH2]O; 417.6
C-N: COC(=O)c1ccc(CO)cc1[C]=O + [NH2]; 409.0
C-C: COC(=O)c1[c]cc(CO)cc1 + N[C]=O; 407.9
C-O: [CH3] + NC(=O)c1cc(CO)ccc1C([O])=O; 370.3
C-H: COC(=O)c1ccc([CH]O)cc1C(N)=O + [H]; 342.6
C-O: [CH2]c1ccc(C(=O)OC)c(C(N)=O)c1 + [OH]; 341.3